## Conformers, computed (gas phase, atoms numbered as in the SMILES, hydrogens last, from a machine-learned potential, ±0.4 kJ/mol)

### O=C[C@@H](F)/C=C/CO

conformer,shape,relative energy (kJ/mol)
1,O1-C2-C3-F4 162°; C2-C3-C5-C6 -116°; C5-C6-C7-O8 4°; C6-C7-O8-H15 67°,0.0
2,O1-C2-C3-F4 166°; C2-C3-C5-C6 -118°; C5-C6-C7-O8 121°; C6-C7-O8-H15 -57°,0.5
3,O1-C2-C3-F4 153°; C2-C3-C5-C6 112°; C5-C6-C7-O8 -5°; C6-C7-O8-H15 -69°,2.7
4,O1-C2-C3-F4 177°; C2-C3-C5-C6 117°; C5-C6-C7-O8 5°; C6-C7-O8-H15 67°,3.1
5,O1-C2-C3-F4 151°; C2-C3-C5-C6 113°; C5-C6-C7-O8 -1°; C6-C7-O8-H15 178°,3.3

### O=C[C@@H](F)/C=C\[SiH3]

conformer,shape,relative energy (kJ/mol)
1,O1-C2-C3-F4 -178°; C2-C3-C5-C6 74°,0.0
2,O1-C2-C3-F4 166°; C2-C3-C5-C6 -118°,0.2
3,O1-C2-C3-F4 -6°; C2-C3-C5-C6 95°,7.7
4,O1-C2-C3-F4 -2°; C2-C3-C5-C6 -117°,8.8

### O=C[C@@H](F)/C=C/c1cccs1

conformer,shape,relative energy (kJ/mol)
1,O1-C2-C3-F4 160°; C2-C3-C5-C6 -116°; C5-C6-C7-C8 178°,0.0
2,O1-C2-C3-F4 147°; C2-C3-C5-C6 115°; C5-C6-C7-C8 180°,2.8
3,O1-C2-C3-F4 162°; C2-C3-C5-C6 -116°; C5-C6-C7-C8 -7°,4.5
4,O1-C2-C3-F4 162°; C2-C3-C5-C6 27°; C5-C6-C7-C8 -179°,4.7
5,O1-C2-C3-F4 -7°; C2-C3-C5-C6 114°; C5-C6-C7-C8 -175°,6.7

### O=C[C@@H](F)/C=C\c1cccs1

conformer,shape,relative energy (kJ/mol)
1,O1-C2-C3-F4 152°; C2-C3-C5-C6 102°; C5-C6-C7-C8 -33°,0.0
2,O1-C2-C3-F4 -157°; C2-C3-C5-C6 155°; C5-C6-C7-C8 30°,5.2

### O=C[C@@H](O)/C=C/B(O)O

conformer,shape,relative energy (kJ/mol)
1,O1-C2-C3-O4 0°; C2-C3-O4-H12 -3°; C2-C3-C5-C6 97°; C5-C6-B7-O8 168°; C6-B7-O8-H15 180°; hydrogen bond O4-H···O1 2.04 Å,0.0
2,O1-C2-C3-O4 0°; C2-C3-O4-H12 -2°; C2-C3-C5-C6 97°; C5-C6-B7-O8 -179°; C6-B7-O8-H15 1°; hydrogen bond O4-H···O1 2.04 Å,0.1
3,O1-C2-C3-O4 -1°; C2-C3-O4-H12 -1°; C2-C3-C5-C6 98°; C5-C6-B7-O8 -180°; C6-B7-O8-H15 -180°; hydrogen bond O4-H···O1 2.04 Å,8.8

### O=C[C@@H](O)/C=C/C(F)(F)F

conformer,shape,relative energy (kJ/mol)
1,O1-C2-C3-O4 3°; C2-C3-O4-H13 -4°; C2-C3-C5-C6 -119°; C5-C6-C7-F8 120°; hydrogen bond O4-H···O1 2.04 Å,0.0
2,O1-C2-C3-O4 0°; C2-C3-O4-H13 -2°; C2-C3-C5-C6 103°; C5-C6-C7-F8 121°; hydrogen bond O4-H···O1 2.04 Å,4.2
3,O1-C2-C3-O4 -6°; C2-C3-O4-H13 9°; C2-C3-C5-C6 -11°; C5-C6-C7-F8 -2°; hydrogen bond O4-H···O1 2.06 Å,13.0
4,O1-C2-C3-O4 150°; C2-C3-O4-H13 -74°; C2-C3-C5-C6 -117°; C5-C6-C7-F8 120°,13.4
5,O1-C2-C3-O4 -169°; C2-C3-O4-H13 71°; C2-C3-C5-C6 -138°; C5-C6-C7-F8 123°,15.6